**Calculated proton affinities of C=Cc1nc(C(=O)O)c[nH]1 (gas phase, 298.15 K, machine-learned potential, ±0.02 eV)**

{"ion_formed": "C=Cc1[nH]cc(C(=O)O)[nH+]1", "atom": "N", "proton_affinity_ev": 9.728}
{"ion_formed": "C=Cc1nc(C(O)=[OH+])c[nH]1", "atom": "O", "proton_affinity_ev": 9.084}
{"ion_formed": "C=Cc1nc(C(=O)[OH2+])c[nH]1", "atom": "O", "proton_affinity_ev": 8.213}